# Calculated conformers (gas phase, atoms numbered as in the SMILES, hydrogens last, ±0.4 kJ/mol)

## CN(C)[C@H](c1ccccc1)[N+](=O)[O-]

conformer: shape | relative energy (kJ/mol)
1: C1-N2-C4-C5 49°; N2-C4-C5-C6 -120°; N2-C4-N11-O12 36° | 0.00
2: C1-N2-C4-C5 178°; N2-C4-C5-C6 -46°; N2-C4-N11-O12 -134° | 10.40
3: C1-N2-C4-C5 39°; N2-C4-C5-C6 -85°; N2-C4-N11-O12 -150° | 17.06

## C=C/C(=N/c1[nH]nnc1NC(=O)CF)[C@H]1C[C@H](N)CC[C@@H](CN)N1

1: C1-C2-C3-N4 179°; C3-N4-C5-N6 -137°; N8-C9-N10-C11 -152°; C9-N10-C11-O12 -9°; N10-C11-C13-F14 -5°; hydrogen bond N24-H···O12 2.20 Å | 0.00
2: C1-C2-C3-N4 -172°; C3-N4-C5-N6 -84°; N8-C9-N10-C11 121°; C9-N10-C11-O12 3°; N10-C11-C13-F14 3°; hydrogen bond N23-H···O12 2.20 Å; hydrogen bond N24-H···N23 2.17 Å | 1.25
3: C1-C2-C3-N4 10°; C3-N4-C5-N6 -25°; N8-C9-N10-C11 29°; C9-N10-C11-O12 -2°; N10-C11-C13-F14 -5°; hydrogen bond N6-H···N18 1.89 Å | 4.51
4: C1-C2-C3-N4 -17°; C3-N4-C5-N6 -84°; N8-C9-N10-C11 130°; C9-N10-C11-O12 3°; N10-C11-C13-F14 3°; hydrogen bond N24-H···O12 2.14 Å | 8.82
5: C1-C2-C3-N4 17°; C3-N4-C5-N6 -9°; N8-C9-N10-C11 -4°; C9-N10-C11-O12 -178°; N10-C11-C13-F14 -179°; hydrogen bond N6-H···N18 1.95 Å | 23.28

## C=C/C(=N\c1[nH]nnc1NC(=O)CF)[C@H]1C[C@H](N)CC[C@H](CN)N1

1: C1-C2-C3-N4 -165°; C3-N4-C5-N6 76°; N8-C9-N10-C11 -135°; C9-N10-C11-O12 -5°; N10-C11-C13-F14 -2°; hydrogen bond N6-H···N23 2.04 Å | 0.00
2: C1-C2-C3-N4 47°; C3-N4-C5-N6 -139°; N8-C9-N10-C11 62°; C9-N10-C11-O12 168°; N10-C11-C13-F14 171°; hydrogen bond N10-H···N23 1.94 Å | 2.19
3: C1-C2-C3-N4 -164°; C3-N4-C5-N6 -142°; N8-C9-N10-C11 -145°; C9-N10-C11-O12 -4°; N10-C11-C13-F14 -4°; hydrogen bond N24-H···N4 2.12 Å | 5.00
4: C1-C2-C3-N4 -180°; C3-N4-C5-N6 -141°; N8-C9-N10-C11 -144°; C9-N10-C11-O12 -5°; N10-C11-C13-F14 -3° | 21.92
5: C1-C2-C3-N4 67°; C3-N4-C5-N6 -98°; N8-C9-N10-C11 146°; C9-N10-C11-O12 4°; N10-C11-C13-F14 4°; hydrogen bond N24-H···N23 2.27 Å | 32.54

## CS(=O)(=O)[C@H]1COc2csnc21

1: C1-S2-C5-C6 -176° | 0.00
2: C1-S2-C5-C6 -71° | 6.39
3: C1-S2-C5-C6 70° | 19.45